**Calculated acidities (isolated molecules, 298.15 K, from a machine-learned potential, ±0.6 kcal/mol)**

CSC(NC(=O)c1ccccc1)[N+](=O)[O-]

ion formed	atom	deprotonation enthalpy (kcal/mol)
CSC([N-]C(=O)c1ccccc1)[N+](=O)[O-]	N	332.8
CS[C-](NC(=O)c1ccccc1)[N+](=O)[O-]	C	339.4

NCCNC(=O)c1cccc(-c2ccccc2)c1

ion formed	atom	deprotonation enthalpy (kcal/mol)
NCC[N-]C(=O)c1cccc(-c2ccccc2)c1	N	348.7

CCP(C)Nc1nnns1

ion formed	atom	deprotonation enthalpy (kcal/mol)
CCP(C)[N-]c1nnns1	N	334.1

CC(=O)CCCC(Br)B(O)O

ion formed	atom	deprotonation enthalpy (kcal/mol)
CC(=O)CCCC(Br)B([O-])O	O	344.7
[CH2-]C(=O)CCCC(Br)B(O)O	C	350.4
CC(=O)[CH-]CCC(Br)B(O)O	C	355.2